## Computed reaction enthalpies from bond strengths (isolated molecules, 298.15 K, bond dissociation enthalpies in kJ/mol, ±1.9 kJ/mol)

CC(=O)OCCC(C)F + hydrogen fluoride (F) → CC(F)CF + methyl acetate (COC(C)=O); broken C-C in CC(=O)OCCC(C)F 380.9, F-H in hydrogen fluoride (F) 570.3; formed C-F in CC(F)CF 469.8, C-H in methyl acetate (COC(C)=O) 415.7; ΔH 951.2 - 885.5 = 65.7 kJ/mol

CC(Br)CCC=O + water (O) → CC(Br)C(O)CC=O + hydrogen ([H][H]); broken C-H in CC(Br)CCC=O 407.8, O-H in water (O) 496.4; formed C-O in CC(Br)C(O)CC=O 393.0, H-H in hydrogen ([H][H]) 435.4; ΔH 904.2 - 828.4 = 75.8 kJ/mol

CC(C#N)CCBr + hydrogen chloride (Cl) → chloromethane (CCl) + N#CCCCBr; broken C-C in CC(C#N)CCBr 349.8, Cl-H in hydrogen chloride (Cl) 431.1; formed C-Cl in chloromethane (CCl) 349.7, C-H in N#CCCCBr 394.4; ΔH 780.9 - 744.1 = 36.8 kJ/mol